Calculated effects of one substituent (gas phase, 298.15 K, ±0.02 eV)

Bond dissociation enthalpy

| substituent | molecule | product | bond dissociation enthalpy (eV) |
| --- | --- | --- | --- |
| isopropyl | C=Cc1cccc(NC(=O)CC(C)C)c1 | C=Cc1cccc([N]C(=O)CC(C)C)c1 + [H] | 4.189 |
| carboxy | C=Cc1cccc(NC(=O)CC(=O)O)c1 | C=Cc1cccc([N]C(=O)CC(=O)O)c1 + [H] | 4.312 |
| dimethylamino | C=Cc1cccc(NC(=O)CN(C)C)c1 | C=Cc1cccc([N]C(=O)CN(C)C)c1 + [H] | 4.383 |
| nitro | C=Cc1cccc(NC(=O)C[N+](=O)[O-])c1 | C=Cc1cccc([N]C(=O)C[N+](=O)[O-])c1 + [H] | 4.232 |
| cyano | C=Cc1cccc(NC(=O)CC#N)c1 | C=Cc1cccc([N]C(=O)CC#N)c1 + [H] | 4.261 |
| vinyl | C=CCC(=O)Nc1cccc(C=C)c1 | C=CCC(=O)[N]c1cccc(C=C)c1 + [H] | 4.266 |
| cyclopropyl | C=Cc1cccc(NC(=O)CC2CC2)c1 | C=Cc1cccc([N]C(=O)CC2CC2)c1 + [H] | 4.225 |
| fluoro | C=Cc1cccc(NC(=O)CF)c1 | C=Cc1cccc([N]C(=O)CF)c1 + [H] | 4.346 |
| acetamido | C=Cc1cccc(NC(=O)CNC(C)=O)c1 | C=Cc1cccc([N]C(=O)CNC(C)=O)c1 + [H] | 4.255 |
| methoxycarbonyl | C=Cc1cccc(NC(=O)CC(=O)OC)c1 | C=Cc1cccc([N]C(=O)CC(=O)OC)c1 + [H] | 4.315 |
| chloro | C=Cc1cccc(NC(=O)CCl)c1 | C=Cc1cccc([N]C(=O)CCl)c1 + [H] | 4.288 |
| amino | C=Cc1cccc(NC(=O)CN)c1 | C=Cc1cccc([N]C(=O)CN)c1 + [H] | 4.276 |
| tert-butyl | C=Cc1cccc(NC(=O)CC(C)(C)C)c1 | C=Cc1cccc([N]C(=O)CC(C)(C)C)c1 + [H] | 4.214 |
| phenyl | C=Cc1cccc(NC(=O)Cc2ccccc2)c1 | C=Cc1cccc([N]C(=O)Cc2ccccc2)c1 + [H] | 4.281 |
| hydroxy | C=Cc1cccc(NC(=O)CO)c1 | C=Cc1cccc([N]C(=O)CO)c1 + [H] | 4.170 |
| ethyl | C=Cc1cccc(NC(=O)CCC)c1 | C=Cc1cccc([N]C(=O)CCC)c1 + [H] | 4.184 |
| acetyl | C=Cc1cccc(NC(=O)CC(C)=O)c1 | C=Cc1cccc([N]C(=O)CC(C)=O)c1 + [H] | 4.326 |
| carbamoyl | C=Cc1cccc(NC(=O)CC(N)=O)c1 | C=Cc1cccc([N]C(=O)CC(N)=O)c1 + [H] | 4.260 |
| acetoxy | C=Cc1cccc(NC(=O)COC(C)=O)c1 | C=Cc1cccc([N]C(=O)COC(C)=O)c1 + [H] | 4.174 |
| aminomethyl | C=Cc1cccc(NC(=O)CCN)c1 | C=Cc1cccc([N]C(=O)CCN)c1 + [H] | 4.271 |

| substituent | molecule | product | bond dissociation enthalpy (eV) |
| --- | --- | --- | --- |
| methylthio | C=CCNC(=O)OCSC | C=C[CH]NC(=O)OCSC + [H] | 3.478 |
| phenyl | C=CCNC(=O)OCc1ccccc1 | C=C[CH]NC(=O)OCc1ccccc1 + [H] | 3.449 |
| tert-butyl | C=CCNC(=O)OCC(C)(C)C | C=C[CH]NC(=O)OCC(C)(C)C + [H] | 3.432 |
| cyclopropyl | C=CCNC(=O)OCC1CC1 | C=C[CH]NC(=O)OCC1CC1 + [H] | 3.438 |
| methylsulfonyl | C=CCNC(=O)OCS(C)(=O)=O | C=C[CH]NC(=O)OCS(C)(=O)=O + [H] | 3.486 |
| bromo | C=CCNC(=O)OCBr | C=C[CH]NC(=O)OCBr + [H] | 3.477 |
| carbamoyl | C=CCNC(=O)OCC(N)=O | C=C[CH]NC(=O)OCC(N)=O + [H] | 3.504 |
| acetoxy | C=CCNC(=O)OCOC(C)=O | C=C[CH]NC(=O)OCOC(C)=O + [H] | 3.448 |
| benzyl | C=CCNC(=O)OCCc1ccccc1 | C=C[CH]NC(=O)OCCc1ccccc1 + [H] | 3.438 |
| dimethylamino | C=CCNC(=O)OCN(C)C | C=C[CH]NC(=O)OCN(C)C + [H] | 3.510 |
| isopropyl | C=CCNC(=O)OCC(C)C | C=C[CH]NC(=O)OCC(C)C + [H] | 3.425 |
| methoxycarbonyl | C=CCNC(=O)OCC(=O)OC | C=C[CH]NC(=O)OCC(=O)OC + [H] | 3.459 |
| ethynyl | C#CCOC(=O)NCC=C | C#CCOC(=O)N[CH]C=C + [H] | 3.445 |
| formyl | C=CCNC(=O)OCC=O | C=C[CH]NC(=O)OCC=O + [H] | 3.468 |
| amino | C=CCNC(=O)OCN | C=C[CH]NC(=O)OCN + [H] | 3.428 |
| cyano | C=CCNC(=O)OCC#N | C=C[CH]NC(=O)OCC#N + [H] | 3.474 |
| hydroxymethyl | C=CCNC(=O)OCCO | C=C[CH]NC(=O)OCCO + [H] | 3.554 |
| hydroxy | C=CCNC(=O)OCO | C=C[CH]NC(=O)OCO + [H] | 3.459 |
| acetyl | C=CCNC(=O)OCC(C)=O | C=C[CH]NC(=O)OCC(C)=O + [H] | 3.486 |
| methoxy | C=CCNC(=O)OCOC | C=C[CH]NC(=O)OCOC + [H] | 3.500 |

Deprotonation enthalpy

| substituent | molecule | product | deprotonation enthalpy (eV) |
| --- | --- | --- | --- |
| carbamoyl | NC(=O)CSCCc1ccccc1 | NC(=O)[CH-]SCCc1ccccc1 | 15.596 |
| nitro | O=[N+]([O-])CSCCc1ccccc1 | O=[N+]([O-])[CH-]SCCc1ccccc1 | 14.887 |
| carboxy | O=C(O)CSCCc1ccccc1 | O=C(O)[CH-]SCCc1ccccc1 | 15.350 |
| acetyl | CC(=O)CSCCc1ccccc1 | CC(=O)[CH-]SCCc1ccccc1 | 15.357 |
| formyl | O=CCSCCc1ccccc1 | O=C[CH-]SCCc1ccccc1 | 15.119 |
| methylsulfonyl | CS(=O)(=O)CSCCc1ccccc1 | CS(=O)(=O)[CH-]SCCc1ccccc1 | 15.247 |
| cyano | N#CCSCCc1ccccc1 | N#C[CH-]SCCc1ccccc1 | 15.413 |
| methoxycarbonyl | COC(=O)CSCCc1ccccc1 | COC(=O)[CH-]SCCc1ccccc1 | 15.434 |